## Computed bonds broken and formed (gas phase, 298.15 K, bond dissociation enthalpies in kcal/mol, machine-learned potential, ±0.5 kcal/mol)

C=CC1CC1C(F)(F)F + methane, C -> C=CC1CC1C + fluoroform, FC(F)F: ΔH 9.3 kcal/mol
  broken: C-C in C=CC1CC1C(F)(F)F 108.6, C-H in methane, C 104.7
  formed: C-C in C=CC1CC1C 97.4, C-H in fluoroform, FC(F)F 106.6